## Calculated bond dissociation enthalpy by substituent (isolated molecules, 298.15 K, from a machine-learned potential, ±0.02 eV)

substituent	molecule	product	bond dissociation enthalpy (eV)
methyl	Cc1ccc(C#N)nn1	Cc1[c]cc(C#N)nn1 + [H]	4.836
chloro	N#Cc1ccc(Cl)nn1	N#Cc1c[c]c(Cl)nn1 + [H]	4.926
ethynyl	C#Cc1ccc(C#N)nn1	C#Cc1[c]cc(C#N)nn1 + [H]	4.899
nitro	N#Cc1ccc([N+](=O)[O-])nn1	N#Cc1c[c]c([N+](=O)[O-])nn1 + [H]	4.980
bromo	N#Cc1ccc(Br)nn1	N#Cc1c[c]c(Br)nn1 + [H]	4.916
methylthio	CSc1ccc(C#N)nn1	CSc1[c]cc(C#N)nn1 + [H]	4.870
formyl	N#Cc1ccc(C=O)nn1	N#Cc1c[c]c(C=O)nn1 + [H]	4.969
trifluoromethyl	N#Cc1ccc(C(F)(F)F)nn1	N#Cc1c[c]c(C(F)(F)F)nn1 + [H]	4.934
methoxy	COc1ccc(C#N)nn1	COc1[c]cc(C#N)nn1 + [H]	4.928
cyclopropyl	N#Cc1ccc(C2CC2)nn1	N#Cc1c[c]c(C2CC2)nn1 + [H]	4.852
carbamoyl	N#Cc1ccc(C(N)=O)nn1	N#Cc1c[c]c(C(N)=O)nn1 + [H]	5.003
hydroxymethyl	N#Cc1ccc(CO)nn1	N#Cc1c[c]c(CO)nn1 + [H]	4.870
acetyl	CC(=O)c1ccc(C#N)nn1	CC(=O)c1[c]cc(C#N)nn1 + [H]	4.971
fluoro	N#Cc1ccc(F)nn1	N#Cc1c[c]c(F)nn1 + [H]	4.949
tert-butyl	CC(C)(C)c1ccc(C#N)nn1	CC(C)(C)c1[c]cc(C#N)nn1 + [H]	4.806
acetoxy	CC(=O)Oc1ccc(C#N)nn1	CC(=O)Oc1[c]cc(C#N)nn1 + [H]	4.897
phenyl	N#Cc1ccc(-c2ccccc2)nn1	N#Cc1c[c]c(-c2ccccc2)nn1 + [H]	4.797
benzyl	N#Cc1ccc(Cc2ccccc2)nn1	N#Cc1c[c]c(Cc2ccccc2)nn1 + [H]	4.861
acetamido	CC(=O)Nc1ccc(C#N)nn1	CC(=O)Nc1[c]cc(C#N)nn1 + [H]	4.916
carboxy	N#Cc1ccc(C(=O)O)nn1	N#Cc1c[c]c(C(=O)O)nn1 + [H]	5.011
ethyl	CCc1ccc(C#N)nn1	CCc1[c]cc(C#N)nn1 + [H]	4.839
H	N#Cc1cccnn1	N#Cc1c[c]cnn1 + [H]	4.870
cyano	N#Cc1ccc(C#N)nn1	N#Cc1[c]cc(C#N)nn1 + [H]	4.932
vinyl	C=Cc1ccc(C#N)nn1	C=Cc1[c]cc(C#N)nn1 + [H]	4.817
hydroxy	N#Cc1ccc(O)nn1	N#Cc1c[c]c(O)nn1 + [H]	4.939
methylsulfonyl	CS(=O)(=O)c1ccc(C#N)nn1	CS(=O)(=O)c1[c]cc(C#N)nn1 + [H]	4.980
isopropyl	CC(C)c1ccc(C#N)nn1	CC(C)c1[c]cc(C#N)nn1 + [H]	4.831
amino	N#Cc1ccc(N)nn1	N#Cc1c[c]c(N)nn1 + [H]	4.831
aminomethyl	N#Cc1ccc(CN)nn1	N#Cc1c[c]c(CN)nn1 + [H]	4.876
mercapto	N#Cc1ccc(S)nn1	N#Cc1c[c]c(S)nn1 + [H]	4.870
dimethylamino	CN(C)c1ccc(C#N)nn1	CN(C)c1[c]cc(C#N)nn1 + [H]	4.754
methoxycarbonyl	COC(=O)c1ccc(C#N)nn1	COC(=O)c1[c]cc(C#N)nn1 + [H]	4.961

substituent	molecule	product	bond dissociation enthalpy (eV)
isopropyl	CC(C)CNC(=O)OCC(=O)O	CC(C)[CH]NC(=O)OCC(=O)O + [H]	4.172
vinyl	C=CCNC(=O)OCC(=O)O	C=C[CH]NC(=O)OCC(=O)O + [H]	3.544
amino	NCNC(=O)OCC(=O)O	N[CH]NC(=O)OCC(=O)O + [H]	4.101
carbamoyl	NC(=O)CNC(=O)OCC(=O)O	NC(=O)[CH]NC(=O)OCC(=O)O + [H]	3.712
fluoro	O=C(O)COC(=O)NCF	O=C(O)COC(=O)N[CH]F + [H]	4.319
cyclopropyl	O=C(O)COC(=O)NCC1CC1	O=C(O)COC(=O)N[CH]C1CC1 + [H]	4.050
methylthio	CSCNC(=O)OCC(=O)O	CS[CH]NC(=O)OCC(=O)O + [H]	4.055
ethynyl	C#CCNC(=O)OCC(=O)O	C#C[CH]NC(=O)OCC(=O)O + [H]	3.616
H	CNC(=O)OCC(=O)O	[CH2]NC(=O)OCC(=O)O + [H]	4.091
mercapto	O=C(O)COC(=O)NCS	O=C(O)COC(=O)N[CH]S + [H]	4.059
acetoxy	CC(=O)OCNC(=O)OCC(=O)O	CC(=O)O[CH]NC(=O)OCC(=O)O + [H]	4.330
trifluoromethyl	O=C(O)COC(=O)NCC(F)(F)F	O=C(O)COC(=O)N[CH]C(F)(F)F + [H]	4.142
nitro	O=C(O)COC(=O)NC[N+](=O)[O-]	O=C(O)COC(=O)N[CH][N+](=O)[O-] + [H]	3.866
methoxy	COCNC(=O)OCC(=O)O	CO[CH]NC(=O)OCC(=O)O + [H]	4.192
tert-butyl	CC(C)(C)CNC(=O)OCC(=O)O	CC(C)(C)[CH]NC(=O)OCC(=O)O + [H]	4.169
aminomethyl	NCCNC(=O)OCC(=O)O	NC[CH]NC(=O)OCC(=O)O + [H]	4.137
bromo	O=C(O)COC(=O)NCBr	O=C(O)COC(=O)N[CH]Br + [H]	4.198
carboxy	O=C(O)CNC(=O)OCC(=O)O	O=C(O)[CH]NC(=O)OCC(=O)O + [H]	3.650
cyano	N#CCNC(=O)OCC(=O)O	N#C[CH]NC(=O)OCC(=O)O + [H]	3.694
chloro	O=C(O)COC(=O)NCCl	O=C(O)COC(=O)N[CH]Cl + [H]	4.199
hydroxy	O=C(O)COC(=O)NCO	O=C(O)COC(=O)N[CH]O + [H]	4.184
acetamido	CC(=O)NCNC(=O)OCC(=O)O	CC(=O)N[CH]NC(=O)OCC(=O)O + [H]	4.099
methoxycarbonyl	COC(=O)CNC(=O)OCC(=O)O	COC(=O)[CH]NC(=O)OCC(=O)O + [H]	3.668
dimethylamino	CN(C)CNC(=O)OCC(=O)O	CN(C)[CH]NC(=O)OCC(=O)O + [H]	4.129
methylsulfonyl	CS(=O)(=O)CNC(=O)OCC(=O)O	CS(=O)(=O)[CH]NC(=O)OCC(=O)O + [H]	4.156
methyl	CCNC(=O)OCC(=O)O	C[CH]NC(=O)OCC(=O)O + [H]	4.097
phenyl	O=C(O)COC(=O)NCc1ccccc1	O=C(O)COC(=O)N[CH]c1ccccc1 + [H]	3.631
benzyl	O=C(O)COC(=O)NCCc1ccccc1	O=C(O)COC(=O)N[CH]Cc1ccccc1 + [H]	4.151
ethyl	CCCNC(=O)OCC(=O)O	CC[CH]NC(=O)OCC(=O)O + [H]	4.119
hydroxymethyl	O=C(O)COC(=O)NCCO	O=C(O)COC(=O)N[CH]CO + [H]	4.162
formyl	O=CCNC(=O)OCC(=O)O	O=C[CH]NC(=O)OCC(=O)O + [H]	3.476